Conformers, calculated (gas phase, atoms numbered as in the SMILES, hydrogens last, machine-learned potential, ±0.1 kcal/mol)

CC[C@]12C[C@H](C(=O)OC)C[C@@H](NC)[C@@H]1CCS[C@@]2(F)COC

conformer: shape, ΔE (kcal/mol)
1: C1-C2-C3-C4 -54°; C4-C5-C6-O7 -121°; C5-C6-O8-C9 -180°; C10-C11-N12-C13 -70°; S17-C18-C20-O21 71°; C2 on C3 axial; C18 on C3 equatorial; C6 on C5 axial; N12 on C11 equatorial; C15 on C14 equatorial; C2 on C3 axial; C4 on C3 equatorial; C11 on C14 equatorial; F19 on C18 equatorial; C20 on C18 axial, 0.00
2: C1-C2-C3-C4 -40°; C4-C5-C6-O7 -95°; C5-C6-O8-C9 -176°; C10-C11-N12-C13 -62°; S17-C18-C20-O21 64°, 2.36
3: C1-C2-C3-C4 72°; C4-C5-C6-O7 -95°; C5-C6-O8-C9 -176°; C10-C11-N12-C13 -141°; S17-C18-C20-O21 65°, 2.94
4: C1-C2-C3-C4 -62°; C4-C5-C6-O7 -96°; C5-C6-O8-C9 -177°; C10-C11-N12-C13 -80°; S17-C18-C20-O21 170°, 3.60
5: C1-C2-C3-C4 -62°; C4-C5-C6-O7 -84°; C5-C6-O8-C9 -176°; C10-C11-N12-C13 74°; S17-C18-C20-O21 175°, 4.58

CC[C@]12C[C@@H](C(=O)OC)C[C@H](NC)[C@H]1CCS[C@]2(F)COC

1: C1-C2-C3-C4 66°; C4-C5-C6-O7 -107°; C5-C6-O8-C9 -178°; C10-C11-N12-C13 72°; S17-C18-C20-O21 98°, 0.00
2: C1-C2-C3-C4 172°; C4-C5-C6-O7 17°; C5-C6-O8-C9 -177°; C10-C11-N12-C13 157°; S17-C18-C20-O21 -178°, 0.34
3: C1-C2-C3-C4 -34°; C4-C5-C6-O7 107°; C5-C6-O8-C9 178°; C10-C11-N12-C13 69°; S17-C18-C20-O21 58°, 0.82
4: C1-C2-C3-C4 -33°; C4-C5-C6-O7 -83°; C5-C6-O8-C9 -177°; C10-C11-N12-C13 68°; S17-C18-C20-O21 45°, 1.52
5: C1-C2-C3-C4 169°; C4-C5-C6-O7 -109°; C5-C6-O8-C9 -179°; C10-C11-N12-C13 157°; S17-C18-C20-O21 -48°, 1.70

CC[C@]12C[C@H](C(C)(C)C)CC[C@@]1(N)C[C@@H](C(N)=O)O2

1: C1-C2-C3-C4 -170°; C4-C5-C6-C7 -63°; C11-C12-N13-H41 53°; C14-C15-C16-N17 132°; C15-C16-N17-H46 177°; C2 on C3 equatorial; O19 on C3 axial; C6 on C5 equatorial; N13 on C12 axial; C14 on C12 equatorial, 0.00
2: C1-C2-C3-C4 43°; C4-C5-C6-C7 60°; C11-C12-N13-H41 53°; C14-C15-C16-N17 128°; C15-C16-N17-H46 -4°; C2 on C3 equatorial; O19 on C3 axial; C6 on C5 equatorial; N13 on C12 axial; C14 on C12 equatorial, 0.02
3: C1-C2-C3-C4 46°; C4-C5-C6-C7 175°; C11-C12-N13-H41 -51°; C14-C15-C16-N17 129°; C15-C16-N17-H46 -3°; C2 on C3 equatorial; O19 on C3 axial; C6 on C5 equatorial; N13 on C12 axial; C14 on C12 equatorial, 0.49
4: C1-C2-C3-C4 -54°; C4-C5-C6-C7 -54°; C11-C12-N13-H41 176°; C14-C15-C16-N17 103°; C15-C16-N17-H46 12°, 2.00
5: C1-C2-C3-C4 -65°; C4-C5-C6-C7 167°; C11-C12-N13-H41 166°; C14-C15-C16-N17 108°; C15-C16-N17-H46 176°, 2.19

CC[C@]12C[C@@H](C(C)(C)C)CC[C@]1(N)C[C@@H](C(N)=O)O2

1: C1-C2-C3-C4 -58°; C4-C5-C6-C7 -60°; C11-C12-N13-H41 -75°; C14-C15-C16-N17 134°; C15-C16-N17-H46 -21°; C2 on C3 axial; O19 on C3 equatorial; C6 on C5 equatorial; N13 on C12 axial; C14 on C12 equatorial, 0.00
2: C1-C2-C3-C4 -61°; C4-C5-C6-C7 -59°; C11-C12-N13-H41 179°; C14-C15-C16-N17 -103°; C15-C16-N17-H46 -14°; C2 on C3 axial; O19 on C3 equatorial; C6 on C5 equatorial; N13 on C12 axial; C14 on C12 equatorial; hydrogen bond N13-H···O18 2.11 Å, 3.10
3: C1-C2-C3-C4 -168°; C4-C5-C6-C7 -59°; C11-C12-N13-H41 -72°; C14-C15-C16-N17 125°; C15-C16-N17-H46 7°; C2 on C3 axial; O19 on C3 equatorial; C6 on C5 equatorial; N13 on C12 axial; C14 on C12 equatorial, 3.34

CC[C@]12C[C@H](C)[C@](O)(C(=O)O)[C@H](P(C)C)[C@H]1CSC[C@H]2OC

1: C1-C2-C3-C4 -58°; C5-C7-O8-H34 162°; C5-C7-C9-O10 -81°; C7-C9-O11-H35 4°; C7-C12-P13-C14 -107°; hydrogen bond O11-H···O8 1.93 Å, 0.00
2: C1-C2-C3-C4 74°; C5-C7-O8-H34 47°; C5-C7-C9-O10 -69°; C7-C9-O11-H35 6°; C7-C12-P13-C14 148°; C2 on C3 equatorial; C20 on C3 axial; C6 on C5 equatorial; O8 on C7 equatorial; C9 on C7 axial; P13 on C12 equatorial; C17 on C16 equatorial; C2 on C3 axial; C4 on C3 equatorial; C12 on C16 axial; O21 on C20 axial; hydrogen bond O11-H···O8 1.86 Å, 0.02
3: C1-C2-C3-C4 -58°; C5-C7-O8-H34 -179°; C5-C7-C9-O10 -82°; C7-C9-O11-H35 -179°; C7-C12-P13-C14 140°, 2.34
4: C1-C2-C3-C4 74°; C5-C7-O8-H34 59°; C5-C7-C9-O10 -62°; C7-C9-O11-H35 -179°; C7-C12-P13-C14 42°; C2 on C3 equatorial; C20 on C3 axial; C6 on C5 equatorial; O8 on C7 equatorial; C9 on C7 axial; P13 on C12 equatorial; C17 on C16 equatorial; C2 on C3 axial; C4 on C3 equatorial; C12 on C16 axial; O21 on C20 axial, 3.06

CC[C@]12C[C@H](CN)O[C@H]1CCC[C@H]2C(=O)O

1: C1-C2-C3-C4 -179°; C4-C5-C6-N7 -175°; C5-C6-N7-H27 52°; C12-C13-C14-O15 94°; C13-C14-O16-H37 177°; C2 on C3 equatorial; C4 on C3 axial; O8 on C9 equatorial; C14 on C13 equatorial, 0.00
2: C1-C2-C3-C4 -66°; C4-C5-C6-N7 -59°; C5-C6-N7-H27 -69°; C12-C13-C14-O15 79°; C13-C14-O16-H37 176°; C2 on C3 equatorial; C4 on C3 axial; O8 on C9 equatorial; C14 on C13 equatorial, 0.58
3: C1-C2-C3-C4 -179°; C4-C5-C6-N7 -58°; C5-C6-N7-H27 -68°; C12-C13-C14-O15 -137°; C13-C14-O16-H37 179°; C2 on C3 equatorial; C4 on C3 axial; O8 on C9 equatorial; C14 on C13 equatorial, 0.71
4: C1-C2-C3-C4 -180°; C4-C5-C6-N7 70°; C5-C6-N7-H27 58°; C12-C13-C14-O15 -131°; C13-C14-O16-H37 180°; C2 on C3 equatorial; C4 on C3 axial; O8 on C9 equatorial; C14 on C13 equatorial, 1.29
5: C1-C2-C3-C4 -179°; C4-C5-C6-N7 69°; C5-C6-N7-H27 169°; C12-C13-C14-O15 -138°; C13-C14-O16-H37 179°; C2 on C3 equatorial; C4 on C3 axial; O8 on C9 equatorial; C14 on C13 equatorial, 1.37